Acidities of COC(=O)CC=Cc1cccc(C(=O)OC)c1 (calculated, gas phase, 298.15 K, ±3 kJ/mol):

| ion formed | atom | deprotonation enthalpy (kJ/mol) |
| --- | --- | --- |
| COC(=O)[CH-]C=Cc1cccc(C(=O)OC)c1 | C | 1433.7 |